Electron affinities of radicals, calculated (gas phase, 298.15 K, machine-learned potential, ±0.02 eV)

radical                anion                   electron affinity (eV)
CCOc1ccccc1[CH]C(N)=O  CCOc1ccccc1[CH-]C(N)=O  1.607
CCOc1ccccc1CC([NH])=O  CCOc1ccccc1CC([NH-])=O  2.946